Relaxed molecules: calculated positions (Å); atoms in the order of the SMILES, hydrogens last

CC(=O)NC[C@H](F)C(C)(C)C

27
CC(=O)NC[C@H](F)C(C)(C)C
C -2.83 -0.50 3.13
C -1.49 -0.43 2.44
O -0.54 0.15 2.93
N -1.41 -1.09 1.26
C -0.20 -1.01 0.46
C -0.22 0.20 -0.45
F -1.31 0.03 -1.32
C 1.05 0.45 -1.27
C 2.21 0.73 -0.32
C 1.37 -0.75 -2.16
C 0.81 1.68 -2.15
H -3.16 0.51 3.37
H -3.60 -0.99 2.53
H -2.71 -1.04 4.07
H -2.25 -1.40 0.81
H 0.64 -0.94 1.15
H -0.11 -1.92 -0.13
H -0.44 1.09 0.14
H 1.95 1.53 0.38
H 3.08 1.05 -0.89
H 2.49 -0.15 0.26
H 2.23 -0.52 -2.79
H 1.64 -1.63 -1.57
H 0.53 -1.01 -2.80
H 0.60 2.56 -1.53
H -0.03 1.53 -2.82
H 1.70 1.89 -2.74

Double bond: C2=O3

Angles: C1–C2–O3 122°, C1–C2–N4 115°, O3–C2–N4 122°, C2–N4–C5 120°, N4–C5–C6 111°, C5–C6–F7 107°, C5–C6–C8 116°, F7–C6–C8 109°, C6–C8–C9 109°, C6–C8–C10 111°, C6–C8–C11 108°, C9–C8–C10 110°, C9–C8–C11 109°, C10–C8–C11 109°

C6 [C@H]: H18, F7, C8 anticlockwise seen from C5

O=CC(=O)/C=C/[C@H](O)c1ccc([N+](=O)[O-])cc1

26
O=CC(=O)/C=C/[C@H](O)c1ccc([N+](=O)[O-])cc1
O -1.23 0.54 -5.14
C -1.19 -0.63 -4.84
C -1.25 -1.12 -3.40
O -1.20 -2.32 -3.21
C -1.38 -0.10 -2.35
C -1.42 -0.47 -1.06
C -1.52 0.48 0.09
O -1.65 1.79 -0.42
C -0.29 0.33 0.97
C -0.36 -0.41 2.15
C 0.77 -0.57 2.94
C 1.95 0.03 2.54
N 3.15 -0.14 3.37
O 3.04 -0.80 4.39
O 4.18 0.40 2.99
C 2.05 0.78 1.37
C 0.91 0.92 0.59
H -1.09 -1.44 -5.58
H -1.43 0.94 -2.65
H -1.35 -1.52 -0.82
H -2.40 0.20 0.68
H -1.70 2.40 0.32
H -1.29 -0.87 2.45
H 0.75 -1.15 3.86
H 2.99 1.22 1.10
H 0.95 1.50 -0.33

Double bonds: O1=C2, C3=O4, C5=C6, N13=O14
Aromatic bonds: C9:C10, C9:C17, C10:C11, C11:C12, C12:C16, C16:C17

Angles: O1–C2–C3 123°, C2–C3–O4 118°, C2–C3–C5 117°, O4–C3–C5 125°, C3–C5–C6 120°, C5–C6–C7 124°, C6–C7–O8 109°, C6–C7–C9 109°, O8–C7–C9 112°, C7–C9–C10 120°, C7–C9–C17 120°, C10–C9–C17 120°, C9–C10–C11 120°, C10–C11–C12 119°, C11–C12–N13 119°, C11–C12–C16 123°, N13–C12–C16 119°, C12–N13–O14 117°, C12–N13–O15 117°, O14–N13–O15 125°, C12–C16–C17 118°, C9–C17–C16 121°

C7 [C@H]: H21, O8, C9 anticlockwise seen from C6
C5=C6 E: C3 and C7 on opposite sides